**Computed tautomeric equilibria (gas phase, 298.15 K, from a machine-learned potential, ±0.016 eV)**

tautomer A	tautomer B	ΔH (A to B) (eV)	ΔG (A to B) (eV)	B at equilibrium (%)
NC(CCO)=NO	N=C(CCO)NO	0.442	0.454	<1
NC(CCO)=NO	NC(CCO)N=O	1.041	1.038	<1
CCCBOC(C)=O	C=C(O)OBCCC	0.958	0.992	<1
C=CCC(=NO)OC	C=CCC(N=O)OC	0.931	0.916	<1
C#CC(C)CC=O	C#CC(C)C=CO	0.353	0.369	<1
COC(=O)C1CC1(C)N	COC(O)=C1CC1(C)N	1.673	1.643	<1
CCCOC(=O)C(O)O	CCCOC(O)C(=O)O	-0.009	-0.007	57
CCCOC(=O)C(O)O	CCCOC(O)=C(O)O	1.222	1.220	<1